Bond dissociation enthalpy by substituent, calculated (isolated molecules, 298.15 K, machine-learned potential, ±0.5 kcal/mol)

| substituent | molecule | product | bond dissociation enthalpy (kcal/mol) |
| --- | --- | --- | --- |
| hydroxy | CC(C)(C)c1csc(O)n1 | CC(C)(C)c1[c]sc(O)n1 + [H] | 118.3 |
| acetyl | CC(=O)c1nc(C(C)(C)C)cs1 | CC(=O)c1nc(C(C)(C)C)[c]s1 + [H] | 117.7 |
| carboxy | CC(C)(C)c1csc(C(=O)O)n1 | CC(C)(C)c1[c]sc(C(=O)O)n1 + [H] | 118.2 |
| formyl | CC(C)(C)c1csc(C=O)n1 | CC(C)(C)c1[c]sc(C=O)n1 + [H] | 117.7 |
| ethyl | CCc1nc(C(C)(C)C)cs1 | CCc1nc(C(C)(C)C)[c]s1 + [H] | 117.9 |
| methylthio | CSc1nc(C(C)(C)C)cs1 | CSc1nc(C(C)(C)C)[c]s1 + [H] | 118.0 |
| H | CC(C)(C)c1cscn1 | CC(C)(C)c1[c]scn1 + [H] | 118.2 |
| tert-butyl | CC(C)(C)c1csc(C(C)(C)C)n1 | CC(C)(C)c1[c]sc(C(C)(C)C)n1 + [H] | 117.7 |
| bromo | CC(C)(C)c1csc(Br)n1 | CC(C)(C)c1[c]sc(Br)n1 + [H] | 117.8 |
| amino | CC(C)(C)c1csc(N)n1 | CC(C)(C)c1[c]sc(N)n1 + [H] | 118.2 |
| vinyl | C=Cc1nc(C(C)(C)C)cs1 | C=Cc1nc(C(C)(C)C)[c]s1 + [H] | 117.7 |
| nitro | CC(C)(C)c1csc([N+](=O)[O-])n1 | CC(C)(C)c1[c]sc([N+](=O)[O-])n1 + [H] | 117.8 |

| substituent | molecule | product | bond dissociation enthalpy (kcal/mol) |
| --- | --- | --- | --- |
| aminomethyl | NCc1cccc(N)c1 | NCc1cc[c]c(N)c1 + [H] | 113.3 |
| acetyl | CC(=O)c1cccc(N)c1 | CC(=O)c1cc[c]c(N)c1 + [H] | 113.3 |
| trifluoromethyl | Nc1cccc(C(F)(F)F)c1 | Nc1[c]ccc(C(F)(F)F)c1 + [H] | 113.6 |
| mercapto | Nc1cccc(S)c1 | Nc1[c]ccc(S)c1 + [H] | 113.9 |
| amino | Nc1cccc(N)c1 | Nc1[c]ccc(N)c1 + [H] | 114.2 |
| dimethylamino | CN(C)c1cccc(N)c1 | CN(C)c1cc[c]c(N)c1 + [H] | 114.3 |
| tert-butyl | CC(C)(C)c1cccc(N)c1 | CC(C)(C)c1cc[c]c(N)c1 + [H] | 113.5 |
| cyano | N#Cc1cccc(N)c1 | N#Cc1cc[c]c(N)c1 + [H] | 113.6 |
| bromo | Nc1cccc(Br)c1 | Nc1[c]ccc(Br)c1 + [H] | 113.8 |
| phenyl | Nc1cccc(-c2ccccc2)c1 | Nc1[c]ccc(-c2ccccc2)c1 + [H] | 113.5 |
| methylsulfonyl | CS(=O)(=O)c1cccc(N)c1 | CS(=O)(=O)c1cc[c]c(N)c1 + [H] | 113.5 |
| carbamoyl | NC(=O)c1cccc(N)c1 | NC(=O)c1cc[c]c(N)c1 + [H] | 113.4 |